Conformers (calculated, isolated molecules, atoms numbered as in the SMILES, hydrogens last, machine-learned potential, ±0.004 eV):

O=C(O/C=N/O)[C@H](Cl)n1nnnc1Br

conformer	shape	energy above the lowest (eV)
1	O1-C2-O3-C4 2°; C2-O3-C4-N5 177°; C4-N5-O6-H16 180°; O1-C2-C7-Cl8 -17°; C2-C7-N9-N10 -130°	0.000
2	O1-C2-O3-C4 -2°; C2-O3-C4-N5 178°; C4-N5-O6-H16 180°; O1-C2-C7-Cl8 122°; C2-C7-N9-N10 -115°	0.001
3	O1-C2-O3-C4 6°; C2-O3-C4-N5 -174°; C4-N5-O6-H16 179°; O1-C2-C7-Cl8 2°; C2-C7-N9-N10 39°	0.009

O=C(O/C=N\O)[C@H](Cl)n1nnnc1Br

conformer	shape	energy above the lowest (eV)
1	O1-C2-O3-C4 2°; C2-O3-C4-N5 175°; C4-N5-O6-H16 -180°; O1-C2-C7-Cl8 -19°; C2-C7-N9-N10 -129°	0.000
2	O1-C2-O3-C4 -2°; C2-O3-C4-N5 177°; C4-N5-O6-H16 -180°; O1-C2-C7-Cl8 125°; C2-C7-N9-N10 -116°	0.011
3	O1-C2-O3-C4 -3°; C2-O3-C4-N5 176°; C4-N5-O6-H16 -180°; O1-C2-C7-Cl8 121°; C2-C7-N9-N10 -115°	0.012
4	O1-C2-O3-C4 6°; C2-O3-C4-N5 -178°; C4-N5-O6-H16 -179°; O1-C2-C7-Cl8 0°; C2-C7-N9-N10 39°	0.012

O=C(O/C=N/O)[C@]1(OCc2cnnnc2)OC[C@H]2CCCS[C@H]21

conformer	shape	energy above the lowest (eV)
1	O1-C2-O3-C4 2°; C2-O3-C4-N5 -173°; C4-N5-O6-H25 179°; O1-C2-C7-O8 178°; C2-C7-O8-C9 -73°; C17 on C18 equatorial; C7 on C23 axial	0.000
2	O1-C2-O3-C4 2°; C2-O3-C4-N5 -173°; C4-N5-O6-H25 -180°; O1-C2-C7-O8 9°; C2-C7-O8-C9 -76°; C17 on C18 axial; C7 on C23 equatorial	0.083
3	O1-C2-O3-C4 7°; C2-O3-C4-N5 166°; C4-N5-O6-H25 172°; O1-C2-C7-O8 -105°; C2-C7-O8-C9 -73°; C17 on C18 axial; C7 on C23 equatorial	0.132
4	O1-C2-O3-C4 1°; C2-O3-C4-N5 -174°; C4-N5-O6-H25 180°; O1-C2-C7-O8 0°; C2-C7-O8-C9 -72°	0.208
5	O1-C2-O3-C4 -2°; C2-O3-C4-N5 173°; C4-N5-O6-H25 179°; O1-C2-C7-O8 -139°; C2-C7-O8-C9 -77°	0.226

O=C(O/C=N/O)[C@]1(OCc2cnnnc2)OC[C@@H]2CCCS[C@@H]21

conformer	shape	energy above the lowest (eV)
1	O1-C2-O3-C4 -4°; C2-O3-C4-N5 -173°; C4-N5-O6-H25 179°; O1-C2-C7-O8 -6°; C2-C7-O8-C9 -71°; C17 on C18 equatorial; C7 on C23 axial	0.000
2	O1-C2-O3-C4 7°; C2-O3-C4-N5 -162°; C4-N5-O6-H25 -180°; O1-C2-C7-O8 167°; C2-C7-O8-C9 -71°; C17 on C18 equatorial; C7 on C23 axial	0.011
3	O1-C2-O3-C4 8°; C2-O3-C4-N5 -167°; C4-N5-O6-H25 180°; O1-C2-C7-O8 128°; C2-C7-O8-C9 -65°	0.110
4	O1-C2-O3-C4 4°; C2-O3-C4-N5 -165°; C4-N5-O6-H25 -179°; O1-C2-C7-O8 144°; C2-C7-O8-C9 -65°	0.195
5	O1-C2-O3-C4 -7°; C2-O3-C4-N5 173°; C4-N5-O6-H25 180°; O1-C2-C7-O8 -16°; C2-C7-O8-C9 -75°	0.196